Computed conformers of CC(=O)O[C@H]1O[C@@H]1CF (isolated molecules, atoms numbered as in the SMILES, hydrogens last, ±0.1 kcal/mol)

conformer: shape, ΔE (kcal/mol)
- 1: C1-C2-O4-C5 -178°; C2-O4-C5-O6 94°; O6-C7-C8-F9 -166°, 0.00
- 2: C1-C2-O4-C5 -179°; C2-O4-C5-O6 -153°; O6-C7-C8-F9 -53°, 0.62
- 3: C1-C2-O4-C5 -178°; C2-O4-C5-O6 -180°; O6-C7-C8-F9 -169°, 1.28
- 4: C1-C2-O4-C5 174°; C2-O4-C5-O6 -57°; O6-C7-C8-F9 -165°, 3.32
- 5: C1-C2-O4-C5 -3°; C2-O4-C5-O6 78°; O6-C7-C8-F9 -54°, 4.12

16
CC(=O)O[C@H]1O[C@@H]1CF conformer 1, 0.00 kcal/mol
C -2.9331 0.6895 -0.9313
C -1.9469 -0.0226 -0.0618
O -2.1954 -0.8448 0.7736
O -0.6746 0.3854 -0.3476
C 0.3201 -0.2651 0.3771
O 0.8914 -1.3831 -0.2556
C 1.6678 -0.1723 -0.1489
C 2.8620 -0.2897 0.7459
F 3.3443 0.9779 1.0218
H -2.8141 0.3418 -1.9559
H -2.7405 1.7592 -0.9186
H -3.9373 0.4754 -0.5851
H 0.1007 -0.3788 1.4291
H 1.8081 0.3572 -1.0835
H 2.5931 -0.7746 1.6828
H 3.6546 -0.8554 0.2580

16
CC(=O)O[C@H]1O[C@@H]1CF conformer 2, 0.62 kcal/mol
C 1.5942 -1.8937 1.7480
C 1.0563 -1.0988 0.5998
O 1.6975 -0.6290 -0.3019
O -0.2886 -0.9578 0.6983
C -0.8725 -0.2483 -0.3632
O -2.0497 0.3982 0.0041
C -0.8970 1.2015 -0.3197
C -0.9797 2.0357 -1.5570
F -1.3467 1.2625 -2.6392
H 1.1236 -2.8742 1.7668
H 1.3510 -1.3935 2.6830
H 2.6680 -1.9935 1.6435
H -0.8857 -0.7942 -1.2956
H -0.4423 1.6853 0.5380
H -1.7235 2.8234 -1.4402
H -0.0048 2.4765 -1.7647

16
CC(=O)O[C@H]1O[C@@H]1CF conformer 3, 1.28 kcal/mol
C -2.6036 -1.6657 -0.0196
C -1.2252 -1.2229 0.3586
O -0.6894 -1.3856 1.4208
O -0.6250 -0.5917 -0.6841
C 0.6888 -0.1744 -0.4430
O 1.2429 0.4675 -1.5486
C 0.9703 1.2506 -0.3648
C 2.1975 1.7728 0.3147
F 1.8468 2.2803 1.5517
H -2.5465 -2.3491 -0.8639
H -3.1901 -0.8043 -0.3316
H -3.0711 -2.1520 0.8283
H 1.2964 -0.9135 0.0609
H 0.1361 1.9343 -0.4660
H 2.6451 2.5772 -0.2681
H 2.9270 0.9766 0.4546

16
CC(=O)O[C@H]1O[C@@H]1CF conformer 4, 3.32 kcal/mol
C -0.6887 0.2429 3.0108
C -0.2718 0.4730 1.5909
O 0.2219 1.4751 1.1600
O -0.5398 -0.6421 0.8536
C -0.3768 -0.6775 -0.5312
O -1.0652 0.2620 -1.3061
C 0.3820 0.2465 -1.3697
C 0.9133 -0.2248 -2.6888
F 2.2584 -0.5215 -2.5529
H -0.2325 -0.6687 3.3893
H -1.7686 0.1138 3.0496
H -0.3943 1.0945 3.6124
H -0.4959 -1.7090 -0.8356
H 0.8559 1.1027 -0.9183
H 0.8116 0.5543 -3.4432
H 0.3906 -1.1211 -3.0208